Calculated forces (meV/Å, ±9) and positions (Å), a distorted molecule. Atoms in the order of the SMILES, hydrogens last

## C=CC/C=C\C(=C)S(C)(=O)=O

Energy above the relaxed shape: 3519 meV

atom Fx Fy Fz x y z
C1 -1680 -528 3083 -2.698 -1.885 0.629
C2 124 -2937 -1244 -2.549 -0.743 1.389
C3 4463 -1912 -599 -1.810 0.397 0.864
C4 9726 -3596 3928 -1.436 0.339 -0.583
C5 -2704 924 2089 -0.174 -0.016 -1.202
C6 1913 -4250 4288 0.952 -0.268 -0.363
C7 6434 8466 -6534 1.073 -1.257 0.738
S8 1105 181 -2953 2.504 0.365 -0.872
C9 1310 2668 829 2.392 2.054 -0.625
O10 -622 -454 261 3.633 -0.084 -0.108
O11 6 -459 1060 2.517 0.223 -2.326
H12 1223 1568 -761 -3.286 -2.772 1.092
H13 60 509 -330 -2.340 -2.070 -0.364
H14 -560 -89 -489 -2.727 -0.732 2.467
H15 -1118 -62 -800 -0.853 0.508 1.489
H16 -2460 3817 873 -2.292 1.257 0.943
H17 -7152 2436 -6928 -1.973 0.545 -1.289
H18 -985 428 704 0.099 -0.051 -2.278
H19 -7728 -4510 2680 0.262 -1.635 0.947
H20 495 -630 644 2.012 -1.214 1.222
H21 -918 -20 -672 1.495 2.481 -1.000
H22 -1280 -1702 845 3.258 2.683 -1.088
H23 348 149 26 2.342 2.210 0.454

Bond to hydrogen, length, relaxed length, force on H away from its neighbour:
C1–H12 1.161 1.081 -2122
C1–H13 1.072 1.082 238
C2–H14 1.093 1.085 -392
C3–H15 1.148 1.092 -1373
C3–H16 0.989 1.094 4588
C4–H17 0.911 1.084 10140
C5–H18 1.111 1.083 -938
C7–H19 0.919 1.082 9286
C7–H20 1.057 1.081 709
C9–H21 1.062 1.087 1005
C9–H22 1.166 1.088 -2204
C9–H23 1.091 1.085 31